## Conformers of CC[C@@H]1C[C@H](C(=O)O)OC1=O, calculated (isolated molecules, atoms numbered as in the SMILES, hydrogens last, ±0.4 kJ/mol)

conformer	shape	ΔE (kJ/mol)
1	C1-C2-C3-C4 -66°; C4-C5-C6-O7 64°; C5-C6-O8-H21 -2°	0.0
2	C1-C2-C3-C4 56°; C4-C5-C6-O7 65°; C5-C6-O8-H21 -3°	1.8
3	C1-C2-C3-C4 -169°; C4-C5-C6-O7 66°; C5-C6-O8-H21 -3°	2.5
4	C1-C2-C3-C4 -67°; C4-C5-C6-O7 -94°; C5-C6-O8-H21 -176°	3.0
5	C1-C2-C3-C4 57°; C4-C5-C6-O7 50°; C5-C6-O8-H21 3°	3.1